Calculated isomers (gas phase, 298.15 K, ±1 kJ/mol)

C15H18O2

| isomer | enthalpy above the lowest of these (kJ/mol) |
| --- | --- |
| Cc1ccc(/C=C/C(=O)OCC2CCC2)cc1 | 0.0 |
| Cc1ccc(/C=C\C(=O)OCC2CCC2)cc1 | 19.2 |

C10H18O

| isomer | enthalpy above the lowest of these (kJ/mol) |
| --- | --- |
| CC[C@@H]1C=CCC[C@H]1CCO | 0.0 |
| CC[C@@H]1C=CCC[C@@H]1CCO | 1.3 |